Bond strengths, calculated (isolated molecules, 298.15 K, machine-learned potential, ±2 kJ/mol)

O=C1CCC(S)CC1F:

| bond | radicals formed | bond dissociation enthalpy (kJ/mol) |
| --- | --- | --- |
| C-S | O=C1CC[CH]CC1F + sulfanyl radical ([SH]) | 312 |
| C-F | O=C1[CH]CC(S)CC1 + fluorine atom ([F]) | 431 |
| C-H | O=C1[CH]CC(S)CC1F + hydrogen atom ([H]) | 391 |
| C-H | O=C1C[CH]C(S)CC1F + hydrogen atom ([H]) | 416 |
| C-H | O=C1CC[C](S)CC1F + hydrogen atom ([H]) | 392 |
| S-H | O=C1CCC([S])CC1F + hydrogen atom ([H]) | 368 |
| C-H | O=C1CCC(S)[CH]C1F + hydrogen atom ([H]) | 421 |
| C-H | O=C1CCC(S)C[C]1F + hydrogen atom ([H]) | 372 |

OCCC=NCc1cccs1:

| bond | radicals formed | bond dissociation enthalpy (kJ/mol) |
| --- | --- | --- |
| C-O | hydroxyl radical ([OH]) + [CH2]CC=NCc1cccs1 | 408 |
| C-C | [CH2]O + [CH2]C=NCc1cccs1 | 331 |
| C-C | [CH2]CO + [CH]=NCc1cccs1 | 394 |
| C-N | [N]=CCCO + [CH2]c1cccs1 | 257 |
| C-C | [CH2]N=CCCO + [c]1cccs1 | 402 |
| O-H | [O]CCC=NCc1cccs1 + hydrogen atom ([H]) | 454 |
| C-H | O[CH]CC=NCc1cccs1 + hydrogen atom ([H]) | 396 |
| C-H | OC[CH]C=NCc1cccs1 + hydrogen atom ([H]) | 376 |
| C-H | OCC[C]=NCc1cccs1 + hydrogen atom ([H]) | 408 |
| C-H | OCCC=N[CH]c1cccs1 + hydrogen atom ([H]) | 336 |
| C-H | OCCC=NCc1[c]ccs1 + hydrogen atom ([H]) | 483 |
| C-H | OCCC=NCc1c[c]cs1 + hydrogen atom ([H]) | 483 |
| C-H | OCCC=NCc1cc[c]s1 + hydrogen atom ([H]) | 492 |

OCc1ccc(CCl)cc1:

| bond | radicals formed | bond dissociation enthalpy (kJ/mol) |
| --- | --- | --- |
| C-O | hydroxyl radical ([OH]) + [CH2]c1ccc(CCl)cc1 | 339 |
| C-C | [CH2]O + ClCc1cc[c]cc1 | 416 |
| C-C | OCc1cc[c]cc1 + [CH2]Cl | 422 |
| C-Cl | [CH2]c1ccc(CO)cc1 + chlorine atom ([Cl]) | 299 |
| O-H | [O]Cc1ccc(CCl)cc1 + hydrogen atom ([H]) | 440 |
| C-H | O[CH]c1ccc(CCl)cc1 + hydrogen atom ([H]) | 346 |
| C-H | OCc1[c]cc(CCl)cc1 + hydrogen atom ([H]) | 472 |
| C-H | OCc1c[c]c(CCl)cc1 + hydrogen atom ([H]) | 473 |
| C-H | OCc1ccc([CH]Cl)cc1 + hydrogen atom ([H]) | 361 |

CSc1cc2cccc(C(F)(F)F)c2[nH]1:

| bond | radicals formed | bond dissociation enthalpy (kJ/mol) |
| --- | --- | --- |
| C-S | methyl radical ([CH3]) + FC(F)(F)c1cccc2cc([S])[nH]c12 | 253 |
| C-S | C[S] + FC(F)(F)c1cccc2c[c][nH]c12 | 391 |
| C-C | CSc1cc2ccc[c]c2[nH]1 + F[C](F)F | 471 |
| C-F | CSc1cc2cccc([C](F)F)c2[nH]1 + fluorine atom ([F]) | 501 |
| C-H | [CH2]Sc1cc2cccc(C(F)(F)F)c2[nH]1 + hydrogen atom ([H]) | 399 |
| C-H | CSc1[c]c2cccc(C(F)(F)F)c2[nH]1 + hydrogen atom ([H]) | 505 |
| C-H | CSc1cc2[c]ccc(C(F)(F)F)c2[nH]1 + hydrogen atom ([H]) | 475 |
| C-H | CSc1cc2c[c]cc(C(F)(F)F)c2[nH]1 + hydrogen atom ([H]) | 476 |
| C-H | CSc1cc2cc[c]c(C(F)(F)F)c2[nH]1 + hydrogen atom ([H]) | 479 |
| N-H | CSC1=Cc2cccc(C(F)(F)F)c2[N]1 + hydrogen atom ([H]) | 390 |

C=CCCCCCC=C:

| bond | radicals formed | bond dissociation enthalpy (kJ/mol) |
| --- | --- | --- |
| C-C | vinyl radical ([CH]=C) + [CH2]CCCCC=C | 419 |
| C-C | allyl radical ([CH2]C=C) + [CH2]CCCC=C | 311 |
| C-C | [CH2]CC=C + [CH2]CCC=C | 373 |
| C-H | [CH]=CCCCCCC=C + hydrogen atom ([H]) | 465 |
| C-H | C=[C]CCCCCC=C + hydrogen atom ([H]) | 450 |
| C-H | C=C[CH]CCCCC=C + hydrogen atom ([H]) | 357 |
| C-H | C=CC[CH]CCCC=C + hydrogen atom ([H]) | 415 |
| C-H | C=CCC[CH]CCC=C + hydrogen atom ([H]) | 413 |

CC(=O)C1CN=NN1:

| bond | radicals formed | bond dissociation enthalpy (kJ/mol) |
| --- | --- | --- |
| C-C | methyl radical ([CH3]) + O=[C]C1CN=NN1 | 357 |
| C-C | acetyl radical (C[C]=O) + [CH]1CN=NN1 | 310 |
| C-H | [CH2]C(=O)C1CN=NN1 + hydrogen atom ([H]) | 402 |
| C-H | CC(=O)[C]1CN=NN1 + hydrogen atom ([H]) | 327 |
| C-H | CC(=O)C1[CH]N=NN1 + hydrogen atom ([H]) | 348 |
| N-H | CC(=O)C1CN=N[N]1 + hydrogen atom ([H]) | 390 |

NCCOC(=O)CC1CC1:

| bond | radicals formed | bond dissociation enthalpy (kJ/mol) |
| --- | --- | --- |
| C-N | amino radical ([NH2]) + [CH2]COC(=O)CC1CC1 | 364 |
| C-C | [CH2]N + [CH2]OC(=O)CC1CC1 | 346 |
| C-O | [CH2]CN + [O]C(=O)CC1CC1 | 376 |
| C-O | NCC[O] + O=[C]CC1CC1 | 417 |
| C-C | NCCO[C]=O + [CH2]C1CC1 | 377 |
| C-C | [CH2]C(=O)OCCN + [CH]1CC1 | 396 |
| N-H | [NH]CCOC(=O)CC1CC1 + hydrogen atom ([H]) | 421 |
| C-H | N[CH]COC(=O)CC1CC1 + hydrogen atom ([H]) | 372 |
| C-H | NC[CH]OC(=O)CC1CC1 + hydrogen atom ([H]) | 411 |
| C-H | NCCOC(=O)[CH]C1CC1 + hydrogen atom ([H]) | 377 |
| C-H | NCCOC(=O)C[C]1CC1 + hydrogen atom ([H]) | 448 |
| C-H | NCCOC(=O)CC1[CH]C1 + hydrogen atom ([H]) | 455 |